Tautomers (calculated, gas phase, 298.15 K, ±0.5 kcal/mol)

tautomer A: tautomer B, ΔH (A to B) (kcal/mol), ΔG (A to B) (kcal/mol)
CCC(COC(C)=O)=NO: CCC(COC(C)=O)N=O, 16.0, 15.2
C=C(O)OCC(CC)=NO: CCC(COC(C)=O)N=O, -9.4, -11.1
C=C(O)OCC(CC)N=O: CCC(COC(C)=O)N=O, -27.2, -28.1